Torsional energies, calculated (isolated molecules, the rest relaxed at each angle, atoms numbered as in the SMILES, hydrogens last, from a machine-learned potential, ±0.1 kcal/mol)

CC#Cc1cc(CC)no1

C5-C6-C7-C8 angle (degrees)  torsional energy (kcal/mol)
0                            1.1
30                           0.6
60                           0.0
90                           0.4
120                          0.9
150                          0.6
180                          0.3
210                          0.6
240                          0.9
270                          0.4
300                          0.0
330                          0.6

CC(=O)N[C@@H]1CC[C@@H]1F

C2-N4-C5-C6 angle (degrees)  torsional energy (kcal/mol)
0                            5.7
30                           5.5
60                           6.7
90                           11.9
120                          6.9
150                          2.4
180                          0.8
210                          0.3
240                          0.0
270                          0.2
300                          1.1
330                          3.4

N[C@@H]1C=N1

H5-N1-C2-C3 angle (degrees)  torsional energy (kcal/mol)
0                            0.6
30                           0.0
60                           1.3
90                           2.7
120                          2.6
150                          1.9
180                          2.0
210                          2.3
240                          2.4
270                          2.8
300                          3.3
330                          2.4